Calculated forces (±0.009 eV/Å), one bond to hydrogen stretched or pressed. Atoms in the order of the SMILES, hydrogens last

molecule	bond	relaxed length (Å)	length (Å)	force on H, away from its neighbour (eV/Å)	energy above the relaxed shape (eV)
C#CC[SiH2]OCC(F)(F)F	Si4–H15	1.477	1.920	-3.213	0.979